Electron affinities of radicals (computed, isolated molecules, 298.15 K, ±0.7 kcal/mol):

radical: anion; electron affinity (kcal/mol)
C=CON(c1nc(Cl)c(C(F)(F)F)s1)C(N)(N)CC[O]: C=CON(c1nc(Cl)c(C(F)(F)F)s1)C(N)(N)CC[O-]; 63.6
[C]#CCOc1cccc(C)c1: [C-]#CCOc1cccc(C)c1; 77.3
[C]#CC(C(=O)COC#N)C(=O)c1ncc(N(C=C)NC(F)(F)F)[nH]1: [C-]#CC(C(=O)COC#N)C(=O)c1ncc(N(C=C)NC(F)(F)F)[nH]1; 90.7
C#C[C](C(=O)COC#N)C(=O)c1ncc(N(C=C)NC(F)(F)F)[nH]1: C#C[C-](C(=O)COC#N)C(=O)c1ncc(N(C=C)NC(F)(F)F)[nH]1; 83.6
C#CC(C(=O)[CH]OC#N)C(=O)c1ncc(N(C=C)NC(F)(F)F)[nH]1: C#CC(C(=O)[CH-]OC#N)C(=O)c1ncc(N(C=C)NC(F)(F)F)[nH]1; 64.9
C#CC(C(=O)COC#N)C(=O)c1ncc(N(C=C)[N]C(F)(F)F)[nH]1: C#CC(C(=O)COC#N)C(=O)c1ncc(N(C=C)[N-]C(F)(F)F)[nH]1; 74.1
C#CC(C(=O)COC#N)C(=O)C1=NC=C(N(C=C)NC(F)(F)F)[N]1: C#CC(C(=O)COC#N)C(=O)c1ncc(N(C=C)NC(F)(F)F)[n-]1; 87.2
FC(F)[N]c1cc(Cl)cc(C#CC2Oc3nn[nH]c32)c1: FC(F)[N-]c1cc(Cl)cc(C#CC2Oc3nn[nH]c32)c1; 74.4
FC(F)Nc1cc(Cl)cc(C#CC2OC3=C2[N]N=N3)c1: FC(F)Nc1cc(Cl)cc(C#CC2Oc3nn[n-]c32)c1; 77.7
[CH2]C(=O)Nc1ncc([N+](=O)[O-])cn1: [CH2-]C(=O)Nc1ncc([N+](=O)[O-])cn1; 58.5
CC(=O)[N]c1ncc([N+](=O)[O-])cn1: CC(=O)[N-]c1ncc([N+](=O)[O-])cn1; 90.9